**Computed electron affinities of radicals (isolated molecules, 298.15 K, machine-learned potential, ±0.5 kcal/mol)**

{"radical": "[CH2]S(=O)CB(O)O", "anion": "[CH2-]S(=O)CB(O)O", "electron_affinity_kcal_per_mol": 50.2}
{"radical": "CS(=O)[CH]B(O)O", "anion": "CS(=O)[CH-]B(O)O", "electron_affinity_kcal_per_mol": 51.0}
{"radical": "CS(=O)CB([O])O", "anion": "CS(=O)CB([O-])O", "electron_affinity_kcal_per_mol": 83.9}
{"radical": "CO[C]1CC(F)OC1=O", "anion": "CO[C-]1CC(F)OC1=O", "electron_affinity_kcal_per_mol": 37.5}
{"radical": "COCC(O)[S]", "anion": "COCC(O)[S-]", "electron_affinity_kcal_per_mol": 59.4}
{"radical": "[CH2]C(=O)C1CC(Cl)C1", "anion": "[CH2-]C(=O)C1CC(Cl)C1", "electron_affinity_kcal_per_mol": 51.3}
{"radical": "CC(=O)[C]1CC(Cl)C1", "anion": "CC(=O)[C-]1CC(Cl)C1", "electron_affinity_kcal_per_mol": 44.0}
{"radical": "[O]B(O)C1CCSCC1", "anion": "[O-]B(O)C1CCSCC1", "electron_affinity_kcal_per_mol": 75.9}
{"radical": "C=C([NH])COC=CN", "anion": "C=C([NH-])COC=CN", "electron_affinity_kcal_per_mol": 33.7}
{"radical": "C=C(N)COC=C[NH]", "anion": "C=C(N)COC=C[NH-]", "electron_affinity_kcal_per_mol": 29.6}
{"radical": "COCC[CH]C(=O)OC", "anion": "COCC[CH-]C(=O)OC", "electron_affinity_kcal_per_mol": 38.7}